Proton affinities of CCS(=O)(=O)NC (calculated, gas phase, 298.15 K, from a machine-learned potential, ±0.019 eV)

ion formed: atom; proton affinity (eV)
CCS(=O)(=[OH+])NC: O; 8.476